# Computed reaction thermochemistry (gas phase, 298.15 K, ±0.5 kcal/mol)

reaction,reaction enthalpy (kcal/mol)
ethylene glycol (OCCO) + chlorine (ClCl) -> OCC(O)Cl + hydrogen chloride (Cl),-35.3
COCC1C(=O)OCC1C + methane (C) -> CC1COC(=O)C1C + dimethyl ether (COC),5.5